Computed positions (Å), relaxed positions (Å), forces (kcal/mol/Å, ±0.2) and work on the way back, half of force times distance (kcal/mol), distorted molecules. Atoms in the order of the SMILES, hydrogens last

## COOCC(=O)OCBr

Positions:
C1 0.849 -2.384 0.415
O2 1.061 -1.117 1.192
O3 -0.239 -0.632 1.546
C4 -0.404 0.520 1.528
C5 -0.126 1.280 0.190
O6 0.241 2.464 -0.009
O7 -0.455 0.722 -0.923
C8 -0.333 1.109 -1.889
Br9 -2.124 2.192 -2.498
H10 0.124 -2.199 -0.447
H11 1.942 -2.701 0.181
H12 0.130 -3.100 1.105
H13 0.443 0.822 2.477
H14 -1.218 0.843 1.801
H15 -0.519 0.373 -2.815
H16 0.441 1.645 -1.945

Relaxed positions:
C1 0.778 -2.333 0.433
O2 0.979 -1.155 1.187
O3 -0.368 -0.742 1.574
C4 -0.299 0.653 1.601
C5 -0.103 1.310 0.252
O6 0.296 2.432 0.117
O7 -0.472 0.504 -0.773
C8 -0.393 1.087 -2.046
Br9 -2.013 2.067 -2.470
H10 0.203 -2.122 -0.467
H11 1.780 -2.671 0.177
H12 0.276 -3.091 1.033
H13 0.494 1.005 2.259
H14 -1.261 0.980 1.998
H15 -0.322 0.281 -2.763
H16 0.423 1.797 -2.111

Forces:
C1 -44.1 -1.4 36.7
O2 15.5 -11.5 -24.7
O3 -39.9 -389.9 -26.4
C4 266.5 269.0 -14.6
C5 50.6 156.2 40.7
O6 -10.9 -63.3 58.2
O7 -152.0 -395.8 640.8
C8 -46.2 135.7 -714.3
Br9 11.4 7.3 4.5
H10 37.9 1.8 15.5
H11 -53.6 6.6 9.0
H12 58.5 31.6 -32.8
H13 -41.8 34.4 -58.0
H14 -202.1 61.3 72.9
H15 18.4 31.6 45.7
H16 131.7 126.3 -53.1

Work:
C1 1.9
O2 -0.4
O3 23.6
C4 31.3
C5 4.2
O6 4.4
O7 92.5
C8 56.0
Br9 0.2
H10 1.4
H11 4.4
H12 5.6
H13 8.4
H14 15.7
H15 1.5
H16 12.8

Sum of the work: 263.7 kcal/mol. Energy above the relaxed shape: 217.3 kcal/mol

## C=C(/C=C\Cl)OC(F)(F)F

Positions:
C1 0.236 -0.924 -0.922
C2 0.094 -0.025 0.020
C3 0.925 0.317 1.131
C4 2.249 0.180 1.226
Cl5 3.322 -0.224 -0.059
O6 -1.156 0.571 0.250
C7 -2.220 0.391 -0.569
F8 -3.240 1.155 -0.070
F9 -2.566 -0.816 -0.539
F10 -1.954 0.810 -1.825
H11 1.322 -1.347 -0.972
H12 -0.423 -1.070 -1.644
H13 0.449 0.613 2.067
H14 2.802 0.476 2.057

Relaxed positions:
C1 0.299 -0.908 -0.969
C2 0.064 -0.079 0.047
C3 0.958 0.271 1.147
C4 2.290 0.232 1.211
Cl5 3.356 -0.252 -0.046
O6 -1.139 0.601 0.263
C7 -2.194 0.409 -0.553
F8 -3.182 1.154 -0.096
F9 -2.601 -0.859 -0.576
F10 -1.943 0.771 -1.810
H11 1.256 -1.394 -1.026
H12 -0.431 -1.120 -1.731
H13 0.458 0.639 2.033
H14 2.810 0.531 2.107

Forces:
C1 143.2 -11.6 41.1
C2 -54.2 3.3 12.5
C3 24.1 -5.4 25.0
C4 -6.1 5.1 -32.3
Cl5 0.5 -3.1 -2.2
O6 -1.5 31.6 7.2
C7 22.5 79.9 20.6
F8 26.6 -16.6 -17.4
F9 -34.1 -71.0 -18.1
F10 -11.7 -10.2 13.9
H11 -56.8 11.7 -5.2
H12 -60.6 -21.0 -66.7
H13 -3.0 1.6 -10.8
H14 11.1 5.8 32.3

Work:
C1 3.5
C2 0.9
C3 0.7
C4 0.2
Cl5 0.0
O6 0.5
C7 1.2
F8 1.0
F9 2.5
F10 0.2
H11 1.7
H12 3.7
H13 0.2
H14 1.0

Sum of the work: 17.4 kcal/mol. Energy above the relaxed shape: 16.9 kcal/mol

## C=C[C@H](OC/C=C/Br)c1ccc(C(F)(F)F)cc1

Positions:
C1 -0.856 3.378 -1.534
C2 -0.674 2.006 -1.568
C3 0.319 1.343 -0.673
O4 1.111 0.553 -1.574
C5 2.337 0.052 -0.963
C6 3.097 -0.843 -1.898
C7 2.648 -1.037 -3.116
Br8 3.624 -2.212 -4.331
C9 -0.324 0.427 0.372
C10 -0.690 0.967 1.650
C11 -1.295 0.075 2.455
C12 -1.692 -1.182 2.188
C13 -2.405 -2.095 3.094
F14 -3.039 -1.376 4.110
F15 -1.430 -2.870 3.816
F16 -3.181 -2.951 2.674
C17 -1.350 -1.648 0.835
C18 -0.760 -0.799 -0.079
H19 -0.330 3.999 -0.840
H20 -1.618 3.861 -2.125
H21 -1.254 1.358 -2.147
H22 0.988 2.102 -0.136
H23 2.940 0.948 -0.625
H24 2.050 -0.548 -0.068
H25 3.954 -1.198 -1.526
H26 1.718 -0.714 -3.521
H27 -0.360 1.876 1.810
H28 -1.471 0.522 3.566
H29 -1.612 -2.654 0.637
H30 -0.542 -1.248 -1.015

Relaxed positions:
C1 -0.878 3.339 -1.489
C2 -0.683 2.023 -1.515
C3 0.343 1.321 -0.679
O4 1.158 0.575 -1.566
C5 2.324 0.078 -0.947
C6 3.058 -0.819 -1.889
C7 2.621 -1.093 -3.111
Br8 3.555 -2.238 -4.279
C9 -0.331 0.427 0.343
C10 -0.613 0.906 1.619
C11 -1.278 0.112 2.543
C12 -1.663 -1.176 2.186
C13 -2.335 -2.062 3.192
F14 -3.031 -1.361 4.094
F15 -1.445 -2.798 3.876
F16 -3.182 -2.920 2.614
C17 -1.384 -1.668 0.915
C18 -0.721 -0.865 -0.003
H19 -0.275 3.983 -0.864
H20 -1.645 3.804 -2.090
H21 -1.290 1.380 -2.142
H22 0.950 2.068 -0.153
H23 2.971 0.911 -0.646
H24 2.071 -0.481 -0.039
H25 3.981 -1.252 -1.524
H26 1.715 -0.686 -3.527
H27 -0.314 1.911 1.892
H28 -1.498 0.488 3.531
H29 -1.687 -2.669 0.646
H30 -0.493 -1.242 -0.990

Forces:
C1 -7.5 -63.8 -6.6
C2 10.3 85.7 36.5
C3 31.7 -2.3 10.6
O4 28.4 -5.7 10.3
C5 -24.1 16.9 14.2
C6 -76.2 55.1 -13.2
C7 20.0 -34.6 -24.7
Br8 -11.3 14.1 12.5
C9 -15.6 55.3 -12.0
C10 12.5 -126.6 -112.9
C11 -31.3 67.4 154.6
C12 14.4 -40.0 -105.6
C13 86.6 47.6 128.1
F14 11.8 -15.6 -30.6
F15 -18.4 26.5 -19.0
F16 -70.4 -55.0 -57.0
C17 -30.1 18.0 68.0
C18 0.2 -31.4 36.3
H19 10.4 3.2 4.1
H20 -0.1 -1.5 -3.5
H21 -17.9 -16.4 -22.8
H22 -19.8 -17.1 -16.9
H23 -9.0 -22.6 -7.4
H24 6.9 10.4 -7.4
H25 71.6 -33.7 24.1
H26 -6.4 7.8 -2.8
H27 27.3 99.3 36.8
H28 1.4 -31.7 -58.5
H29 -4.2 -17.0 -14.7
H30 8.7 7.6 -20.2

Work:
C1 1.2
C2 1.6
C3 0.4
O4 0.6
C5 0.5
C6 2.1
C7 0.6
Br8 0.5
C9 0.2
C10 6.1
C11 7.8
C12 0.2
C13 10.1
F14 0.2
F15 0.5
F16 0.9
C17 3.1
C18 2.4
H19 0.2
H20 0.0
H21 0.1
H22 0.8
H23 0.4
H24 0.3
H25 1.9
H26 0.1
H27 3.9
H28 1.5
H29 0.2
H30 0.0

Sum of the work: 48.5 kcal/mol. Energy above the relaxed shape: 49.0 kcal/mol